**Deprotonation enthalpies, calculated (isolated molecules, 298.15 K, machine-learned potential, ±0.6 kcal/mol)**

**CS(=O)(=O)c1ccc2cccc(CO)c2c1**

ion formed                         atom  deprotonation enthalpy (kcal/mol)
CS(=O)(=O)c1ccc2cccc(C[O-])c2c1    O     358.2
[CH2-]S(=O)(=O)c1ccc2cccc(CO)c2c1  C     359.2

**CS(=O)(=O)c1ccc2cccc(Cl)c2c1**

ion formed                         atom  deprotonation enthalpy (kcal/mol)
[CH2-]S(=O)(=O)c1ccc2cccc(Cl)c2c1  C     359.3

**CS(=O)(=O)c1ccc2cccc(S(C)(=O)=O)c2c1**

ion formed                                 atom  deprotonation enthalpy (kcal/mol)
[CH2-]S(=O)(=O)c1cccc2ccc(S(C)(=O)=O)cc12  C     354.6
[CH2-]S(=O)(=O)c1ccc2cccc(S(C)(=O)=O)c2c1  C     356.4

**CS(=O)(=O)c1ccc2cccc([N+](=O)[O-])c2c1**

ion formed                                   atom  deprotonation enthalpy (kcal/mol)
[CH2-]S(=O)(=O)c1ccc2cccc([N+](=O)[O-])c2c1  C     356.2

**CS(=O)(=O)c1cccc2ccc(Br)cc12**

ion formed                         atom  deprotonation enthalpy (kcal/mol)
[CH2-]S(=O)(=O)c1cccc2ccc(Br)cc12  C     358.2

**CS(=O)(=O)c1cccc2ccc(C#N)cc12**

ion formed                          atom  deprotonation enthalpy (kcal/mol)
[CH2-]S(=O)(=O)c1cccc2ccc(C#N)cc12  C     354.1

**CS(=O)(=O)c1cccc2ccc(CO)cc12**

ion formed                         atom  deprotonation enthalpy (kcal/mol)
[CH2-]S(=O)(=O)c1cccc2ccc(CO)cc12  C     358.9
CS(=O)(=O)c1cccc2ccc(C[O-])cc12    O     361.2

**CS(=O)(=O)c1cccc2ccc(Cl)cc12**

ion formed                         atom  deprotonation enthalpy (kcal/mol)
[CH2-]S(=O)(=O)c1cccc2ccc(Cl)cc12  C     358.4

**CS(=O)(=O)c1cccc2ccc(S)cc12**

ion formed                        atom  deprotonation enthalpy (kcal/mol)
CS(=O)(=O)c1cccc2ccc([S-])cc12    S     328.2
[CH2-]S(=O)(=O)c1cccc2ccc(S)cc12  C     359.3

**CSc1ccc2cccc(C(C)=O)c2c1**

ion formed                     atom  deprotonation enthalpy (kcal/mol)
[CH2-]C(=O)c1cccc2ccc(SC)cc12  C     357.0